Computed conformers (isolated molecules, atoms numbered as in the SMILES, hydrogens last, machine-learned potential, ±0.1 kcal/mol):

CC(C)[C@@H]1CCCC[C@H]1N:

conformer: shape | energy above the lowest (kcal/mol)
- 1: C1-C2-C4-C5 -60°; C8-C9-N10-H28 -169°; C2 on C4 equatorial; N10 on C9 equatorial | 0.00
- 2: C1-C2-C4-C5 -151°; C8-C9-N10-H28 65°; C2 on C4 equatorial; N10 on C9 equatorial | 1.23
- 3: C1-C2-C4-C5 -177°; C8-C9-N10-H28 -61°; C2 on C4 axial; N10 on C9 axial | 2.32
- 4: C1-C2-C4-C5 81°; C8-C9-N10-H28 68°; C2 on C4 equatorial; N10 on C9 equatorial | 2.37
- 5: C1-C2-C4-C5 -143°; C8-C9-N10-H28 65°; C2 on C4 equatorial; N10 on C9 equatorial | 3.36

NCCC(=O)c1ccc(C(F)(F)F)cc1:

- 1: H16-N1-C2-C3 -75°; N1-C2-C3-C4 67°; C2-C3-C4-O5 3°; C3-C4-C6-C7 -178°; C8-C9-C10-F11 89° | 0.00
- 2: H16-N1-C2-C3 -61°; N1-C2-C3-C4 66°; C2-C3-C4-O5 3°; C3-C4-C6-C7 -179°; C8-C9-C10-F11 -29° | 0.90
- 3: H16-N1-C2-C3 70°; N1-C2-C3-C4 176°; C2-C3-C4-O5 -1°; C3-C4-C6-C7 -179°; C8-C9-C10-F11 89° | 1.52
- 4: H16-N1-C2-C3 169°; N1-C2-C3-C4 67°; C2-C3-C4-O5 72°; C3-C4-C6-C7 20°; C8-C9-C10-F11 153° | 1.85
- 5: H16-N1-C2-C3 -62°; N1-C2-C3-C4 -64°; C2-C3-C4-O5 92°; C3-C4-C6-C7 179°; C8-C9-C10-F11 -164° | 2.01

C=Cc1cccc(C(=O)CC(=O)O)c1:

- 1: C1-C2-C3-C4 171°; C6-C7-C8-O9 179°; C7-C8-C10-C11 178°; C8-C10-C11-O12 -179°; C10-C11-O13-H23 0°; hydrogen bond O13-H···O9 1.71 Å | 0.00
- 2: C1-C2-C3-C4 -165°; C6-C7-C8-O9 -6°; C7-C8-C10-C11 -61°; C8-C10-C11-O12 124°; C10-C11-O13-H23 180° | 0.05
- 3: C1-C2-C3-C4 -172°; C6-C7-C8-O9 -4°; C7-C8-C10-C11 -171°; C8-C10-C11-O12 171°; C10-C11-O13-H23 4°; hydrogen bond O13-H···O9 1.71 Å | 0.07
- 4: C1-C2-C3-C4 7°; C6-C7-C8-O9 1°; C7-C8-C10-C11 177°; C8-C10-C11-O12 -177°; C10-C11-O13-H23 -1°; hydrogen bond O13-H···O9 1.70 Å | 0.08
- 5: C1-C2-C3-C4 172°; C6-C7-C8-O9 -174°; C7-C8-C10-C11 63°; C8-C10-C11-O12 -128°; C10-C11-O13-H23 -180° | 0.59